Electron affinities of radicals (computed, gas phase, 298.15 K, from a machine-learned potential, ±2 kJ/mol):

{"radical": "CC(C)c1ccncc1C[NH]", "anion": "CC(C)c1ccncc1C[NH-]", "electron_affinity_kj_per_mol": 123}
{"radical": "COc1ccc(C[CH]C#N)cc1", "anion": "COc1ccc(C[CH-]C#N)cc1", "electron_affinity_kj_per_mol": 151}
{"radical": "[O]P(=O)(O)Oc1cccc(-c2ccncc2)c1", "anion": "O=P([O-])(O)Oc1cccc(-c2ccncc2)c1", "electron_affinity_kj_per_mol": 471}